Conformers, computed (isolated molecules, atoms numbered as in the SMILES, hydrogens last, ±0.1 kcal/mol)

C#COB(O)c1cc2cnnc(S)c2o1:

conformer	shape	energy above the lowest (kcal/mol)
1	C2-O3-B4-O5 0°; O3-B4-O5-H17 0°; O3-B4-C6-C7 -179°; N11-C12-S13-H20 180°	0.00
2	C2-O3-B4-O5 0°; O3-B4-O5-H17 0°; O3-B4-C6-C7 0°; N11-C12-S13-H20 -180°	0.03
3	C2-O3-B4-O5 -178°; O3-B4-O5-H17 0°; O3-B4-C6-C7 5°; N11-C12-S13-H20 0°	1.53
4	C2-O3-B4-O5 178°; O3-B4-O5-H17 0°; O3-B4-C6-C7 -4°; N11-C12-S13-H20 180°	1.82
5	C2-O3-B4-O5 -179°; O3-B4-O5-H17 0°; O3-B4-C6-C7 -179°; N11-C12-S13-H20 180°	2.41

O=C(CCOc1ccnc([N+](=O)[O-])c1)N[C@]1(CCO)CCCO1:

conformer	shape	energy above the lowest (kcal/mol)
1	O1-C2-C3-C4 -70°; C2-C3-C4-O5 -53°; C3-C4-O5-C6 -58°; C4-O5-C6-C7 -28°; N9-C10-N11-O12 -145°; hydrogen bond N15-H···O19 1.97 Å	0.00
2	O1-C2-C3-C4 -66°; C2-C3-C4-O5 -55°; C3-C4-O5-C6 -67°; C4-O5-C6-C7 -20°; N9-C10-N11-O12 165°; hydrogen bond N15-H···O19 1.99 Å	1.16
3	O1-C2-C3-C4 2°; C2-C3-C4-O5 175°; C3-C4-O5-C6 79°; C4-O5-C6-C7 -178°; N9-C10-N11-O12 171°; hydrogen bond O19-H···O23 1.98 Å	3.51
4	O1-C2-C3-C4 -11°; C2-C3-C4-O5 -162°; C3-C4-O5-C6 77°; C4-O5-C6-C7 1°; N9-C10-N11-O12 -176°	3.62
5	O1-C2-C3-C4 -3°; C2-C3-C4-O5 -179°; C3-C4-O5-C6 179°; C4-O5-C6-C7 1°; N9-C10-N11-O12 3°	4.80

C=C(/C=C/C(C)=O)c1ccc(C)cc1:

conformer	shape	energy above the lowest (kcal/mol)
1	C1-C2-C3-C4 171°; C3-C4-C5-C6 178°; C1-C2-C8-C9 -52°	0.00
2	C1-C2-C3-C4 -180°; C3-C4-C5-C6 0°; C1-C2-C8-C9 -91°	0.63
3	C1-C2-C3-C4 180°; C3-C4-C5-C6 0°; C1-C2-C8-C9 -90°	0.63
4	C1-C2-C3-C4 -38°; C3-C4-C5-C6 1°; C1-C2-C8-C9 -31°	1.36
5	C1-C2-C3-C4 -36°; C3-C4-C5-C6 -179°; C1-C2-C8-C9 149°	1.88

C=C(/C=C\C(C)=O)c1ccc(C)cc1:

conformer	shape	energy above the lowest (kcal/mol)
1	C1-C2-C3-C4 -157°; C3-C4-C5-C6 47°; C1-C2-C8-C9 42°	0.00
2	C1-C2-C3-C4 -51°; C3-C4-C5-C6 -37°; C1-C2-C8-C9 -28°	0.01
3	C1-C2-C3-C4 -152°; C3-C4-C5-C6 -141°; C1-C2-C8-C9 -132°	0.65
4	C1-C2-C3-C4 110°; C3-C4-C5-C6 -5°; C1-C2-C8-C9 -26°	1.12